Reaction energies (calculated, gas phase, 298.15 K, machine-learned potential, ±0.6 kcal/mol):

{"reaction": "COC(=O)COCOc1ccc([N+](=O)[O-])cc1 + water (O) = COC(=O)COCOc1ccccc1 + nitric acid (O[N+](=O)[O-])", "type": "reverse of the nitration of the aromatic ring with nitric acid", "reaction_enthalpy_kcal_per_mol": 31.5, "gibbs_energy_of_reaction_kcal_per_mol": 29.8, "log10_k": -21.9}
{"reaction": "methyl acetate (COC(C)=O) + COCOc1ccccc1 = COC(=O)COCOc1ccccc1 + methane (C)", "type": "reverse of the exchange of groups with methane", "reaction_enthalpy_kcal_per_mol": -2.1, "gibbs_energy_of_reaction_kcal_per_mol": 1.4, "log10_k": -1.0}
{"reaction": "methanol (CO) + O=C(O)COCOc1ccccc1 = COC(=O)COCOc1ccccc1 + water (O)", "type": "reverse of the hydrolysis of the C(=O)-O bond", "reaction_enthalpy_kcal_per_mol": -5.1, "gibbs_energy_of_reaction_kcal_per_mol": -3.7, "log10_k": 2.7}
{"reaction": "O=C(COCOc1ccccc1)OCCl + hydrogen chloride (Cl) = COC(=O)COCOc1ccccc1 + chlorine (ClCl)", "type": "reverse of the chlorination of a saturated carbon", "reaction_enthalpy_kcal_per_mol": 26.2, "gibbs_energy_of_reaction_kcal_per_mol": 25.6, "log10_k": -18.7}
{"reaction": "NNC1CC(O)C1N + hydrogen chloride (Cl) = NNC1CC(Cl)C1N + water (O)", "type": "reverse of the exchange of chlorine for hydroxyl", "reaction_enthalpy_kcal_per_mol": -5.1, "gibbs_energy_of_reaction_kcal_per_mol": -6.0, "log10_k": 4.4}
{"reaction": "NCC(CCCl)NN = NNC1CC(Cl)C1N + hydrogen ([H][H])", "type": "reverse of the opening of the four-membered ring with hydrogen", "reaction_enthalpy_kcal_per_mol": 27.1, "gibbs_energy_of_reaction_kcal_per_mol": 20.1, "log10_k": -14.7}
{"reaction": "NNC1(Cl)CC(Cl)C1N + hydrogen chloride (Cl) = NNC1CC(Cl)C1N + chlorine (ClCl)", "type": "reverse of the chlorination of a saturated carbon", "reaction_enthalpy_kcal_per_mol": 36.3, "gibbs_energy_of_reaction_kcal_per_mol": 35.5, "log10_k": -26.0}
{"reaction": "NNC1CC=C1N + hydrogen chloride (Cl) = NNC1CC(Cl)C1N", "type": "reverse of the loss of hydrogen chloride", "reaction_enthalpy_kcal_per_mol": -15.5, "gibbs_energy_of_reaction_kcal_per_mol": -4.4, "log10_k": 3.2}
{"reaction": "C=CS(=O)(=O)CCC(N)=O = C=CS(=O)(=O)CCC#N + water (O)", "type": "reverse of the addition of water to the C≡N bond", "reaction_enthalpy_kcal_per_mol": 20.5, "gibbs_energy_of_reaction_kcal_per_mol": 8.4, "log10_k": -6.2}
{"reaction": "CC(O)S(=O)(=O)CCC#N = C=CS(=O)(=O)CCC#N + water (O)", "type": "reverse of the addition of water to the C=C bond", "reaction_enthalpy_kcal_per_mol": 16.1, "gibbs_energy_of_reaction_kcal_per_mol": 4.2, "log10_k": -3.0}
{"reaction": "N#CCCS(=O)(=O)CCCl = C=CS(=O)(=O)CCC#N + hydrogen chloride (Cl)", "type": "reverse of the addition of hydrogen chloride to the C=C bond", "reaction_enthalpy_kcal_per_mol": 15.9, "gibbs_energy_of_reaction_kcal_per_mol": 5.3, "log10_k": -3.9}
{"reaction": "N#CCCS(=O)(=O)C(Br)CBr = C=CS(=O)(=O)CCC#N + bromine (BrBr)", "type": "reverse of the addition of bromine to the C=C bond", "reaction_enthalpy_kcal_per_mol": 24.0, "gibbs_energy_of_reaction_kcal_per_mol": 12.2, "log10_k": -8.9}